Calculated positions (Å) and forces (eV/Å, ±0.009), distorted molecules. Atoms in the order of the SMILES, hydrogens last

## CC(=O)N[C@@](O)(C#N)CCCO

Energy above the relaxed shape: 7.437 eV

C1: at (0.989, 1.221, -2.649); force (2.995, 5.066, 3.565)
C2: at (-0.003, 1.334, -1.361); force (0.307, 8.510, -11.418)
O3: at (-0.836, 2.281, -1.486); force (1.530, -1.056, 2.276)
N4: at (-0.201, 0.234, -0.899); force (-1.893, -6.568, 6.208)
C5: at (-1.186, 0.267, 0.169); force (-3.926, -3.686, 0.886)
O6: at (-1.128, 1.322, 1.051); force (0.676, -3.132, 1.884)
C7: at (-2.622, 0.156, -0.415); force (38.143, 1.560, 18.851)
N8: at (-3.472, 0.153, -0.877); force (-36.579, -0.575, -19.329)
C9: at (-1.140, -1.092, 0.945); force (2.671, 8.053, 6.100)
C10: at (0.150, -1.019, 1.924); force (-4.506, 1.833, 2.815)
C11: at (1.449, -0.698, 1.436); force (2.632, 0.294, -0.523)
O12: at (1.688, -1.505, 0.274); force (-0.397, 4.498, -1.640)
H13: at (1.805, 0.545, -2.482); force (0.200, -0.682, -0.171)
H14: at (1.580, 2.361, -2.624); force (-1.505, -3.077, -0.108)
H15: at (0.600, 1.228, -3.623); force (-1.275, -0.477, -0.791)
H16: at (0.574, -0.406, -0.790); force (-0.012, -0.510, -0.070)
H17: at (-1.139, 2.062, 0.531); force (-0.264, 3.429, -2.117)
H18: at (-1.909, -1.288, 1.653); force (-1.106, 0.292, -0.068)
H19: at (-0.947, -1.824, 0.409); force (1.154, -6.592, -5.532)
H20: at (0.112, -1.931, 2.423); force (0.413, -2.099, 0.594)
H21: at (-0.101, -0.343, 2.855); force (0.364, -0.669, -1.962)
H22: at (2.232, -0.925, 2.233); force (-0.817, 0.609, -1.057)
H23: at (1.504, 0.376, 1.099); force (0.302, -1.167, 0.397)
H24: at (1.889, -2.362, 0.434); force (0.896, -3.856, 1.210)

## COC(=O)C1=CCC[C@@H]1c1ccc(N)cc1

Energy above the relaxed shape: 2.224 eV

C1: at (-1.101, -3.304, -2.637); force (0.030, -0.040, 0.020)
O2: at (-1.575, -2.389, -1.645); force (-0.054, 0.078, 0.137)
C3: at (-0.672, -2.094, -0.693); force (0.367, 0.022, 0.062)
O4: at (0.448, -2.547, -0.677); force (-0.046, 0.033, -0.019)
C5: at (-1.198, -1.176, 0.332); force (-1.970, 0.784, -1.578)
C6: at (-2.467, -0.778, 0.467); force (-1.053, -0.510, -0.382)
C7: at (-2.637, 0.155, 1.630); force (-0.922, 0.320, 0.363)
C8: at (-1.282, 0.058, 2.363); force (-1.886, 1.918, 0.037)
C9: at (-0.463, -0.321, 1.210); force (7.330, -7.235, 4.543)
C10: at (0.648, 0.460, 0.712); force (-0.483, 2.331, -1.396)
C11: at (0.145, 1.574, 0.038); force (0.872, 0.794, -0.498)
C12: at (0.990, 2.507, -0.544); force (-0.130, 0.179, -0.098)
C13: at (2.375, 2.346, -0.479); force (-0.011, 0.023, -0.005)
N14: at (3.230, 3.315, -1.016); force (0.011, -0.047, 0.004)
C15: at (2.886, 1.231, 0.185); force (-0.124, 0.023, -0.018)
C16: at (2.030, 0.306, 0.767); force (-0.187, -0.466, 0.303)
H17: at (-1.921, -3.426, -3.335); force (0.001, 0.006, 0.007)
H18: at (-0.840, -4.255, -2.179); force (-0.001, 0.006, -0.009)
H19: at (-0.225, -2.900, -3.137); force (-0.011, 0.005, 0.002)
H20: at (-3.270, -1.073, -0.193); force (-0.150, -0.159, 0.175)
H21: at (-3.475, -0.131, 2.267); force (-0.058, 0.011, -0.081)
H22: at (-2.847, 1.168, 1.277); force (-0.046, 0.046, -0.009)
H23: at (-1.383, -0.616, 3.213); force (0.412, -0.285, -0.430)
H24: at (-0.939, 1.019, 2.741); force (-0.187, 0.092, 0.177)
H25: at (0.342, -1.312, 1.825); force (-1.628, 2.062, -1.317)
H26: at (-0.925, 1.715, -0.042); force (-0.014, 0.007, -0.011)
H27: at (0.576, 3.367, -1.055); force (0.034, 0.025, -0.018)
H28: at (4.139, 2.962, -1.268); force (-0.019, 0.007, 0.011)
H29: at (2.826, 3.837, -1.775); force (-0.004, 0.011, -0.004)
H30: at (3.957, 1.088, 0.243); force (-0.024, -0.026, 0.018)
H31: at (2.446, -0.562, 1.264); force (-0.049, -0.016, 0.014)